Bond strengths, calculated (isolated molecules, 298.15 K, ±0.5 kcal/mol)

**O=C(O)CNC(=O)CO**

bond	radicals formed	bond dissociation enthalpy (kcal/mol)
C-H	O=C(O)[CH]NC(=O)CO + hydrogen atom, [H]	84.7
C-H	O=C(O)CNC(=O)[CH]O + hydrogen atom, [H]	85.9
C-C	O=[C]O + [CH2]NC(=O)CO	86.5
C-C	O=[C]NCC(=O)O + [CH2]O	86.8
C-O	[CH2]C(=O)NCC(=O)O + hydroxyl radical, [OH]	91.8
C-N	[CH2]C(=O)O + [NH]C(=O)CO	92.9
C-N	[NH]CC(=O)O + O=[C]CO	99.3
O-H	[O]CC(=O)NCC(=O)O + hydrogen atom, [H]	106.2
N-H	O=C(O)C[N]C(=O)CO + hydrogen atom, [H]	109.9
C-O	O=[C]CNC(=O)CO + hydroxyl radical, [OH]	111.0
O-H	[O]C(=O)CNC(=O)CO + hydrogen atom, [H]	112.1

**O=C(O)CNC(=O)CS**

bond	radicals formed	bond dissociation enthalpy (kcal/mol)
C-S	[CH2]C(=O)NCC(=O)O + sulfanyl radical, [SH]	70.8
C-C	O=[C]NCC(=O)O + [CH2]S	82.1
C-H	O=C(O)[CH]NC(=O)CS + hydrogen atom, [H]	84.0
C-C	O=[C]O + [CH2]NC(=O)CS	85.3
C-H	O=C(O)CNC(=O)[CH]S + hydrogen atom, [H]	86.3
S-H	O=C(O)CNC(=O)C[S] + hydrogen atom, [H]	86.8
C-N	[CH2]C(=O)O + [NH]C(=O)CS	93.1
C-N	[NH]CC(=O)O + O=[C]CS	97.7
N-H	O=C(O)C[N]C(=O)CS + hydrogen atom, [H]	109.4
C-O	O=[C]CNC(=O)CS + hydroxyl radical, [OH]	109.7
O-H	[O]C(=O)CNC(=O)CS + hydrogen atom, [H]	110.7

**O=CCC(=O)NCBr**

bond	radicals formed	bond dissociation enthalpy (kcal/mol)
C-Br	[CH2]NC(=O)CC=O + bromine atom, [Br]	63.8
C-C	formyl radical, [CH]=O + [CH2]C(=O)NCBr	79.9
C-C	[CH2]C=O + O=[C]NCBr	82.4
C-H	O=C[CH]C(=O)NCBr + hydrogen atom, [H]	90.2
C-H	O=[C]CC(=O)NCBr + hydrogen atom, [H]	90.7
C-H	O=CCC(=O)N[CH]Br + hydrogen atom, [H]	95.8
C-N	[NH]C(=O)CC=O + [CH2]Br	98.0
C-N	O=[C]CC=O + [NH]CBr	98.9
N-H	O=CCC(=O)[N]CBr + hydrogen atom, [H]	111.3

**O=CCC(=O)NCCl**

bond	radicals formed	bond dissociation enthalpy (kcal/mol)
C-Cl	[CH2]NC(=O)CC=O + chlorine atom, [Cl]	77.5
C-C	formyl radical, [CH]=O + [CH2]C(=O)NCCl	81.7
C-C	[CH2]C=O + O=[C]NCCl	82.2
C-H	O=C[CH]C(=O)NCCl + hydrogen atom, [H]	90.2
C-H	O=[C]CC(=O)NCCl + hydrogen atom, [H]	90.6
C-H	O=CCC(=O)N[CH]Cl + hydrogen atom, [H]	94.7
C-N	[NH]C(=O)CC=O + [CH2]Cl	96.8
C-N	O=[C]CC=O + [NH]CCl	98.5
N-H	O=CCC(=O)[N]CCl + hydrogen atom, [H]	112.4

**O=CCC(=O)NCF**

bond	radicals formed	bond dissociation enthalpy (kcal/mol)
C-C	formyl radical, [CH]=O + [CH2]C(=O)NCF	79.9
C-C	[CH2]C=O + O=[C]NCF	81.4
C-H	O=C[CH]C(=O)NCF + hydrogen atom, [H]	90.2
C-H	O=[C]CC(=O)NCF + hydrogen atom, [H]	90.5
C-N	O=[C]CC=O + [NH]CF	97.8
C-H	O=CCC(=O)N[CH]F + hydrogen atom, [H]	98.6
C-N	[NH]C(=O)CC=O + [CH2]F	102.8
C-F	[CH2]NC(=O)CC=O + fluorine atom, [F]	108.4
N-H	O=CCC(=O)[N]CF + hydrogen atom, [H]	110.3

**O=CCC(=O)NCO**

bond	radicals formed	bond dissociation enthalpy (kcal/mol)
C-C	formyl radical, [CH]=O + [CH2]C(=O)NCO	79.9
C-C	[CH2]C=O + O=[C]NCO	82.2
C-H	O=C[CH]C(=O)NCO + hydrogen atom, [H]	90.2
C-H	O=[C]CC(=O)NCO + hydrogen atom, [H]	90.3
C-O	[CH2]NC(=O)CC=O + hydroxyl radical, [OH]	92.2
C-H	O=CCC(=O)N[CH]O + hydrogen atom, [H]	94.7
C-N	[NH]C(=O)CC=O + [CH2]O	100.1
C-N	O=[C]CC=O + [NH]CO	100.1
O-H	[O]CNC(=O)CC=O + hydrogen atom, [H]	107.7
N-H	O=CCC(=O)[N]CO + hydrogen atom, [H]	111.1

**O=CCNC(=O)CBr**

bond	radicals formed	bond dissociation enthalpy (kcal/mol)
C-Br	[CH2]C(=O)NCC=O + bromine atom, [Br]	65.7
C-C	formyl radical, [CH]=O + [CH2]NC(=O)CBr	77.3
C-H	O=C[CH]NC(=O)CBr + hydrogen atom, [H]	81.1
C-C	O=[C]NCC=O + [CH2]Br	87.0
C-N	[CH2]C=O + [NH]C(=O)CBr	91.5
C-H	O=[C]CNC(=O)CBr + hydrogen atom, [H]	91.7
C-H	O=CCNC(=O)[CH]Br + hydrogen atom, [H]	94.0
C-N	[NH]CC=O + O=[C]CBr	98.1
N-H	O=CC[N]C(=O)CBr + hydrogen atom, [H]	111.7

**O=CCNC(=O)CCl**

bond	radicals formed	bond dissociation enthalpy (kcal/mol)
C-C	formyl radical, [CH]=O + [CH2]NC(=O)CCl	77.3
C-Cl	[CH2]C(=O)NCC=O + chlorine atom, [Cl]	79.6
C-H	O=C[CH]NC(=O)CCl + hydrogen atom, [H]	81.1
C-C	O=[C]NCC=O + [CH2]Cl	86.0
C-H	O=[C]CNC(=O)CCl + hydrogen atom, [H]	91.2
C-N	[CH2]C=O + [NH]C(=O)CCl	92.3
C-H	O=CCNC(=O)[CH]Cl + hydrogen atom, [H]	93.0
C-N	[NH]CC=O + O=[C]CCl	99.2
N-H	O=CC[N]C(=O)CCl + hydrogen atom, [H]	112.7